**Computed bond dissociation enthalpies (gas phase, 298.15 K, machine-learned potential, ±2 kJ/mol)**

COC1CCC(c2ccncc2)CC1:

| bond | radicals formed | bond dissociation enthalpy (kJ/mol) |
| --- | --- | --- |
| C-O | methyl radical, [CH3] + [O]C1CCC(c2ccncc2)CC1 | 350.8 |
| C-O | methoxy radical, C[O] + [CH]1CCC(c2ccncc2)CC1 | 362.8 |
| C-C | COC1CC[CH]CC1 + [c]1ccncc1 | 428.5 |
| C-H | [CH2]OC1CCC(c2ccncc2)CC1 + hydrogen atom, [H] | 398.4 |
| C-H | CO[C]1CCC(c2ccncc2)CC1 + hydrogen atom, [H] | 398.5 |
| C-H | COC1[CH]CC(c2ccncc2)CC1 + hydrogen atom, [H] | 417.9 |
| C-H | COC1C[CH]C(c2ccncc2)CC1 + hydrogen atom, [H] | 414.3 |
| C-H | COC1CC[C](c2ccncc2)CC1 + hydrogen atom, [H] | 369.5 |
| C-H | COC1CCC(c2[c]cncc2)CC1 + hydrogen atom, [H] | 471.6 |
| C-H | COC1CCC(c2c[c]ncc2)CC1 + hydrogen atom, [H] | 447.7 |

COCC1CCC(SC)CC1:

| bond | radicals formed | bond dissociation enthalpy (kJ/mol) |
| --- | --- | --- |
| C-O | methyl radical, [CH3] + CSC1CCC(C[O])CC1 | 349.2 |
| C-O | methoxy radical, C[O] + [CH2]C1CCC(SC)CC1 | 361.4 |
| C-C | [CH2]OC + CSC1CC[CH]CC1 | 361.4 |
| C-S | COCC1CC[CH]CC1 + C[S] | 304.7 |
| C-S | COCC1CCC([S])CC1 + methyl radical, [CH3] | 308.1 |
| C-H | [CH2]OCC1CCC(SC)CC1 + hydrogen atom, [H] | 402.2 |
| C-H | CO[CH]C1CCC(SC)CC1 + hydrogen atom, [H] | 398.8 |
| C-H | COC[C]1CCC(SC)CC1 + hydrogen atom, [H] | 411.7 |
| C-H | COCC1[CH]CC(SC)CC1 + hydrogen atom, [H] | 414.8 |
| C-H | COCC1C[CH]C(SC)CC1 + hydrogen atom, [H] | 415.4 |
| C-H | COCC1CC[C](SC)CC1 + hydrogen atom, [H] | 387.3 |
| C-H | [CH2]SC1CCC(COC)CC1 + hydrogen atom, [H] | 390.0 |